Bond dissociation enthalpy by substituent (computed, isolated molecules, 298.15 K, ±0.5 kcal/mol)

substituent	molecule	product	bond dissociation enthalpy (kcal/mol)
isopropyl	CC(C)c1cnccc1N(C)C	CC(C)c1cn[c]cc1N(C)C + [H]	107.2
benzyl	CN(C)c1ccncc1Cc1ccccc1	CN(C)c1c[c]ncc1Cc1ccccc1 + [H]	107.2
methoxycarbonyl	COC(=O)c1cnccc1N(C)C	COC(=O)c1cn[c]cc1N(C)C + [H]	107.4
dimethylamino	CN(C)c1ccncc1N(C)C	CN(C)c1c[c]ncc1N(C)C + [H]	107.4
trifluoromethyl	CN(C)c1ccncc1C(F)(F)F	CN(C)c1c[c]ncc1C(F)(F)F + [H]	107.6
methoxy	COc1cnccc1N(C)C	COc1cn[c]cc1N(C)C + [H]	107.6
hydroxy	CN(C)c1ccncc1O	CN(C)c1c[c]ncc1O + [H]	107.8
fluoro	CN(C)c1ccncc1F	CN(C)c1c[c]ncc1F + [H]	107.9

substituent	molecule	product	bond dissociation enthalpy (kcal/mol)
phenyl	O=C(O)N1CCC(c2ccccc2)CC1=O	O=C(O)N1[CH]CC(c2ccccc2)CC1=O + [H]	94.3
cyclopropyl	O=C(O)N1CCC(C2CC2)CC1=O	O=C(O)N1[CH]CC(C2CC2)CC1=O + [H]	94.4
methyl	CC1CCN(C(=O)O)C(=O)C1	CC1C[CH]N(C(=O)O)C(=O)C1 + [H]	94.4
ethyl	CCC1CCN(C(=O)O)C(=O)C1	CCC1C[CH]N(C(=O)O)C(=O)C1 + [H]	94.4
benzyl	O=C(O)N1CCC(Cc2ccccc2)CC1=O	O=C(O)N1[CH]CC(Cc2ccccc2)CC1=O + [H]	94.5
dimethylamino	CN(C)C1CCN(C(=O)O)C(=O)C1	CN(C)C1C[CH]N(C(=O)O)C(=O)C1 + [H]	94.6
hydroxymethyl	O=C(O)N1CCC(CO)CC1=O	O=C(O)N1[CH]CC(CO)CC1=O + [H]	94.7
fluoro	O=C(O)N1CCC(F)CC1=O	O=C(O)N1[CH]CC(F)CC1=O + [H]	95.0

substituent	molecule	product	bond dissociation enthalpy (kcal/mol)
2-furyl	COC(O)(CN)Cc1ccco1	COC(O)([CH]c1ccco1)CN + [H]	85.6
ethynyl	C#CCC(O)(CN)OC	C#C[CH]C(O)(CN)OC + [H]	88.5
dimethylamino	COC(O)(CN)CN(C)C	COC(O)([CH]N(C)C)CN + [H]	94.3
carbamoyl	COC(O)(CN)CC(N)=O	COC(O)([CH]C(N)=O)CN + [H]	97.5
silyl	COC(O)(CN)C[SiH3]	COC(O)([CH][SiH3])CN + [H]	97.7
ethyl	CCCC(O)(CN)OC	CC[CH]C(O)(CN)OC + [H]	99.1
H	COC(C)(O)CN	[CH2]C(O)(CN)OC + [H]	102.9